Calculated enthalpies of homolysis (isolated molecules, 298.15 K, ±0.4 kcal/mol):

C=CCC(N)O

bond,radicals formed,enthalpy of homolysis (kcal/mol)
C-C,[CH2]C=C (allyl radical) + N[CH]O,73.2
C-H,C=C[CH]C(N)O + [H] (hydrogen atom),87.2
C-N,C=CC[CH]O + [NH2] (amino radical),88.5
C-H,C=CC[C](N)O + [H] (hydrogen atom),94.1
C-O,C=CC[CH]N + [OH] (hydroxyl radical),94.4
N-H,C=CCC([NH])O + [H] (hydrogen atom),101.9
C-C,[CH]=C (vinyl radical) + [CH2]C(N)O,102.2
O-H,C=CCC(N)[O] + [H] (hydrogen atom),107.1
C-H,C=[C]CC(N)O + [H] (hydrogen atom),107.8
C-H,[CH]=CCC(N)O + [H] (hydrogen atom),111.3

CC#CCC(N)(O)F

bond,radicals formed,enthalpy of homolysis (kcal/mol)
C-C,[CH2]C#CC + N[C](O)F,81.4
C-H,[CH2]C#CCC(N)(O)F + [H] (hydrogen atom),91.4
C-H,CC#C[CH]C(N)(O)F + [H] (hydrogen atom),91.6
C-N,CC#CC[C](O)F + [NH2] (amino radical),97.2
C-O,CC#CC[C](N)F + [OH] (hydroxyl radical),104.6
N-H,CC#CCC([NH])(O)F + [H] (hydrogen atom),106.7
O-H,CC#CCC(N)([O])F + [H] (hydrogen atom),107.2
C-F,CC#CC[C](N)O + [F] (fluorine atom),120.5
C-C,[CH3] (methyl radical) + [C]#CCC(N)(O)F,126.1
C-C,[C]#CC + [CH2]C(N)(O)F,127.0